## Conformers (computed, isolated molecules, atoms numbered as in the SMILES, hydrogens last, ±0.1 kcal/mol)

### OC[C@@H]1CCC[C@@H](O)N1

conformer  shape                                                                                         relative energy (kcal/mol)
1          H10-O1-C2-C3 -170°; O1-C2-C3-C4 -177°; C6-C7-O8-H21 56°; C2 on C3 equatorial; O8 on C7 axial  0.00
2          H10-O1-C2-C3 172°; O1-C2-C3-C4 63°; C6-C7-O8-H21 170°; C2 on C3 equatorial; O8 on C7 axial    0.19
3          H10-O1-C2-C3 -76°; O1-C2-C3-C4 65°; C6-C7-O8-H21 170°; C2 on C3 equatorial; O8 on C7 axial    0.33
4          H10-O1-C2-C3 -64°; O1-C2-C3-C4 -65°; C6-C7-O8-H21 -57°; C2 on C3 equatorial; O8 on C7 axial   1.07
5          H10-O1-C2-C3 178°; O1-C2-C3-C4 -65°; C6-C7-O8-H21 -56°; C2 on C3 equatorial; O8 on C7 axial   1.32

### OC[C@@H]1CCC[C@H](O)N1

conformer  shape                                                                                                                               relative energy (kcal/mol)
1          H10-O1-C2-C3 -38°; O1-C2-C3-C4 -180°; C6-C7-O8-H21 -175°; C2 on C3 equatorial; O8 on C7 equatorial; hydrogen bond O1-H···N9 2.23 Å  0.00
2          H10-O1-C2-C3 72°; O1-C2-C3-C4 -179°; C6-C7-O8-H21 -69°; C2 on C3 equatorial; O8 on C7 equatorial                                    0.88
3          H10-O1-C2-C3 171°; O1-C2-C3-C4 62°; C6-C7-O8-H21 -172°; C2 on C3 equatorial; O8 on C7 equatorial                                    1.71
4          H10-O1-C2-C3 85°; O1-C2-C3-C4 68°; C6-C7-O8-H21 -173°; C2 on C3 equatorial; O8 on C7 equatorial                                     1.88
5          H10-O1-C2-C3 -67°; O1-C2-C3-C4 -64°; C6-C7-O8-H21 -67°; C2 on C3 equatorial; O8 on C7 equatorial                                    2.15